# Geometry and vibrations (computed, isolated molecules, Å, at the energy minimum)

## CC(=O)[C@H](O)Cc1nnco1, C6H8N2O3

19
CC(=O)[C@H](O)Cc1nnco1 C6H8N2O3
H -0.248 -0.553 2.074
O -2.168 -0.199 0.531
H -2.899 1.137 -1.486
O 0.642 1.893 -0.066
H 2.151 -3.765 -0.387
C 0.464 -0.034 1.435
H -1.758 2.472 -1.113
O 1.385 -2.221 0.792
C 0.981 -0.985 0.421
C -0.222 1.150 0.759
H 1.290 0.323 2.050
H -1.202 1.079 -2.015
C 1.778 -2.758 -0.388
C -1.501 0.689 0.046
H -0.554 1.837 1.540
N 1.644 -1.963 -1.387
H 0.982 1.285 -0.736
C -1.879 1.396 -1.221
N 1.116 -0.783 -0.847

Harmonic vibrations (cm^-1): 36, 48, 67, 163, 177, 220, 272, 301, 346, 425, 516, 520, 608, 636, 652, 680, 728, 793, 856, 904, 965, 973, 992, 1017, 1037, 1061, 1129, 1136, 1217, 1231, 1244, 1280, 1321, 1343, 1397, 1407, 1453, 1469, 1475, 1480, 1565, 1620, 1771, 3052, 3055, 3073, 3125, 3130, 3170, 3303, 3721
Zero-point energy: 383.8 kJ/mol
Entropy at 298.15 K (vibrations below 60 cm^-1 counted as 60): 421.0 J/(mol K)
Rotational constants (GHz): 2.025, 0.762, 0.760

## C=C[C@H](OC(=O)CF)[S@@](C)=O, C6H9FO3S

20
C=C[C@H](OC(=O)CF)[S@@](C)=O C6H9FO3S
H 3.181 0.719 -1.011
C -0.098 -0.590 2.256
C -0.848 0.711 -0.027
H -3.075 -1.874 -0.650
O 1.026 1.680 1.567
H 0.573 -1.093 1.563
H -2.955 0.332 0.369
H -1.277 -1.780 -1.094
S -0.331 1.103 1.711
H 2.642 0.245 -2.640
H -0.989 1.694 -0.479
C 2.425 0.177 -1.577
C -2.145 -1.326 -0.638
C 1.101 0.852 -1.312
O 0.861 1.960 -1.697
C -2.079 -0.118 -0.083
H -1.059 -1.095 2.318
O 0.255 0.061 -0.619
F 2.436 -1.142 -1.196
H 0.356 -0.515 3.241

Harmonic vibrations (cm^-1): 36, 46, 78, 81, 102, 125, 194, 206, 237, 277, 289, 335, 346, 481, 493, 537, 568, 611, 677, 688, 789, 912, 948, 959, 968, 991, 1017, 1039, 1041, 1107, 1114, 1161, 1247, 1279, 1297, 1321, 1332, 1376, 1408, 1454, 1454, 1470, 1487, 1690, 1824, 3052, 3081, 3084, 3140, 3160, 3163, 3164, 3172, 3259
Zero-point energy: 391.0 kJ/mol
Entropy at 298.15 K (vibrations below 60 cm^-1 counted as 60): 468.0 J/(mol K)
Rotational constants (GHz): 1.162, 0.768, 0.657

## C1C[C@H]2CC[C@H]3CNCC[C@]23C1, C11H19N

31
C1C[C@H]2CC[C@H]3CNCC[C@]23C1 C11H19N
H 0.136 -1.337 -1.567
C -0.382 -0.461 -1.157
H -1.878 0.429 2.043
H 1.250 1.473 -3.253
H -1.165 -2.847 0.212
C 1.835 0.150 -0.250
C -1.726 -0.935 -0.630
H -0.790 0.303 -3.133
H 2.949 1.343 -1.664
H -2.326 -0.088 -0.289
C -0.050 -0.632 2.458
H 0.598 1.863 1.077
C 0.058 -1.259 1.073
H -0.742 1.387 2.981
N 1.137 0.793 -2.515
H 1.568 2.170 -0.942
H -0.767 1.538 -1.869
C -0.286 0.613 -2.217
H 2.271 -0.780 -0.624
H 0.830 -2.027 1.026
H 0.947 -0.397 2.838
H -0.540 -1.281 3.184
H -2.313 -1.479 -1.371
H -2.049 -1.846 1.348
C -1.299 -1.822 0.556
H 2.416 0.474 0.617
C -0.210 1.162 0.860
C 1.915 1.208 -1.348
H -0.940 1.707 0.261
C 0.374 -0.080 0.120
C -0.818 0.656 2.177

Harmonic vibrations (cm^-1): 108, 165, 208, 231, 244, 306, 330, 379, 397, 442, 485, 514, 538, 573, 606, 643, 774, 790, 805, 838, 868, 877, 894, 922, 933, 947, 965, 976, 1004, 1020, 1036, 1058, 1079, 1082, 1094, 1123, 1151, 1156, 1171, 1183, 1199, 1208, 1231, 1236, 1264, 1288, 1291, 1298, 1307, 1325, 1328, 1338, 1340, 1344, 1366, 1367, 1385, 1393, 1434, 1481, 1486, 1490, 1495, 1499, 1506, 1508, 1516, 1522, 2948, 2953, 2997, 3025, 3032, 3039, 3044, 3046, 3047, 3065, 3070, 3075, 3081, 3085, 3088, 3090, 3100, 3105, 3538
Zero-point energy: 758.4 kJ/mol
Entropy at 298.15 K (vibrations below 60 cm^-1 counted as 60): 396.9 J/(mol K)
Rotational constants (GHz): 1.602, 0.861, 0.713

## C1C[C@H]2CC[C@H]3CNCC[C@@]23C1, C11H19N

31
C1C[C@H]2CC[C@H]3CNCC[C@@]23C1 C11H19N
H -0.521 1.389 2.366
H 1.317 -1.851 1.106
C 0.493 -0.767 -2.297
C 1.018 -0.175 2.490
C -2.168 0.038 0.321
C -1.786 -0.505 -1.089
C 1.399 1.290 -1.443
C -0.307 -0.982 -1.015
H 1.446 -1.296 -2.211
H -1.023 0.003 3.323
H -2.436 -1.324 -1.395
N 0.802 0.627 -2.596
H -2.304 1.120 0.299
H 1.612 2.325 -1.709
H 1.683 0.649 2.742
H -0.395 1.781 -0.392
H -1.899 0.278 -1.842
C -0.464 0.302 2.438
H 1.029 1.749 0.632
H -3.096 -0.394 0.690
H 2.351 -0.471 0.747
C -0.959 -0.350 1.159
C 0.227 -0.224 0.204
C 0.528 1.232 -0.190
H -0.295 -2.051 -0.778
H 2.360 0.805 -1.252
C 1.354 -0.759 1.082
H -0.045 1.116 -2.860
H 1.156 -0.934 3.258
H -1.044 -1.426 1.363
H -0.034 -1.196 -3.151

Harmonic vibrations (cm^-1): 127, 142, 186, 201, 209, 284, 310, 363, 377, 452, 480, 526, 559, 592, 640, 657, 726, 772, 790, 811, 856, 873, 889, 900, 928, 950, 959, 982, 994, 1005, 1026, 1053, 1064, 1076, 1109, 1115, 1144, 1154, 1173, 1203, 1209, 1234, 1245, 1246, 1260, 1276, 1285, 1305, 1309, 1319, 1325, 1335, 1354, 1361, 1363, 1377, 1387, 1412, 1414, 1479, 1486, 1490, 1493, 1496, 1499, 1506, 1518, 1521, 2973, 3011, 3025, 3027, 3028, 3039, 3042, 3052, 3058, 3064, 3073, 3074, 3084, 3086, 3087, 3097, 3108, 3114, 3508
Zero-point energy: 757.9 kJ/mol
Entropy at 298.15 K (vibrations below 60 cm^-1 counted as 60): 401.3 J/(mol K)
Rotational constants (GHz): 1.495, 0.898, 0.719